## Calculated enthalpies of homolysis of CC(C)C1CC(C(F)(F)F)CCC1=O (isolated molecules, 298.15 K, from a machine-learned potential, ±2 kJ/mol)

bond: radicals formed, enthalpy of homolysis (kJ/mol)
- C-C: [CH3] (methyl radical) + C[CH]C1CC(C(F)(F)F)CCC1=O, 366
- C-C: C[CH]C (isopropyl radical) + O=C1[CH]CC(C(F)(F)F)CC1, 328
- C-C: CC(C)C1C[CH]CCC1=O + F[C](F)F, 418
- C-F: CC(C)C1CC([C](F)F)CCC1=O + [F] (fluorine atom), 535
- C-H: [CH2]C(C)C1CC(C(F)(F)F)CCC1=O + [H] (hydrogen atom), 424
- C-H: C[C](C)C1CC(C(F)(F)F)CCC1=O + [H] (hydrogen atom), 403
- C-H: CC(C)[C]1CC(C(F)(F)F)CCC1=O + [H] (hydrogen atom), 368
- C-H: CC(C)C1[CH]C(C(F)(F)F)CCC1=O + [H] (hydrogen atom), 416
- C-H: CC(C)C1C[C](C(F)(F)F)CCC1=O + [H] (hydrogen atom), 418
- C-H: CC(C)C1CC(C(F)(F)F)[CH]CC1=O + [H] (hydrogen atom), 416
- C-H: CC(C)C1CC(C(F)(F)F)C[CH]C1=O + [H] (hydrogen atom), 399